A relaxed molecule: calculated positions (Å); atoms in the order of the SMILES, hydrogens last

atom  x (Å)   y (Å)   z (Å)
O1    0.779   -1.968  -0.996
O2    -0.311  -1.263  -1.632
C3    -0.144  0.117   -1.315
C4    -0.463  0.412   0.113
C5    0.481   0.744   0.996
S6    0.277   1.084   2.699
H7    0.385   -2.194  -0.145
H8    -0.846  0.609   -1.990
H9    0.872   0.423   -1.567
H10   -1.498  0.314   0.423
H11   1.515   0.829   0.681
H12   -1.047  0.894   2.736

Bonds of each atom but hydrogen, with their lengths:
O1: O2 1.446, H7 0.965
O2: O1 1.446, C3 1.426
C3: O2 1.426, C4 1.493, H8 1.091, H9 1.091
C4: C3 1.493, C5 1.335, H10 1.085
C5: C4 1.335, S6 1.749, H11 1.084
S6: C5 1.749, H12 1.338

Double bond: C4=C5

SMILES: OOC/C=C/S